## Computed deprotonation enthalpies of O=CCS(=O)(=O)NCC1CC1 (isolated molecules, 298.15 K, ±2 kJ/mol)

ion formed	atom	deprotonation enthalpy (kJ/mol)
O=C[CH-]S(=O)(=O)NCC1CC1	C	1408
O=CCS(=O)(=O)[N-]CC1CC1	N	1414